# Computed reaction enthalpies from bond strengths (gas phase, 298.15 K, bond dissociation enthalpies in kcal/mol, machine-learned potential, ±0.6 kcal/mol)

CC(C)c1ccc2cccc(C(C)C)c2c1 + methane (C) -> CC(C)c1ccc2cccc(C(C)(C)C)c2c1 + hydrogen ([H][H]); broken C-H in CC(C)c1ccc2cccc(C(C)C)c2c1 89.1, C-H in methane (C) 104.7; formed C-C in CC(C)c1ccc2cccc(C(C)(C)C)c2c1 74.2, H-H in hydrogen ([H][H]) 104.1; ΔH 193.8 - 178.3 = 15.5 kcal/mol